**Proton affinities of CC(=O)C=CCOC(C)=O, calculated (isolated molecules, 298.15 K, ±0.5 kcal/mol)**

ion formed: atom, proton affinity (kcal/mol)
- CC(=O)C=CCOC(C)=[OH+]: O, 214.1
- CC(=O)OCC=CC(C)=[OH+]: O, 207.5